# Effects of one substituent, calculated (gas phase, 298.15 K, machine-learned potential, ±2 kJ/mol)

## Bond dissociation enthalpy

substituent	molecule	product	bond dissociation enthalpy (kJ/mol)
2-furyl	COC(O)(CN)Cc1ccco1	CO[C](O)CN + [CH2]c1ccco1	305.3
ethynyl	C#CCC(O)(CN)OC	C#C[CH2] + CO[C](O)CN	313.1
dimethylamino	COC(O)(CN)CN(C)C	CO[C](O)CN + [CH2]N(C)C	330.8
silyl	COC(O)(CN)C[SiH3]	CO[C](O)CN + [CH2][SiH3]	359.5
carbamoyl	COC(O)(CN)CC(N)=O	CO[C](O)CN + [CH2]C(N)=O	363.2
ethyl	CCCC(O)(CN)OC	[CH2]CC + CO[C](O)CN	365.5
H	COC(C)(O)CN	CO[C](O)CN + [CH3]	372.1

substituent	molecule	product	bond dissociation enthalpy (kJ/mol)
4-methylphenyl	COCNC(=O)Cc1ccc(C)cc1	COCN[C]=O + [CH2]c1ccc(C)cc1	319.4
dimethylamino	COCNC(=O)CN(C)C	COCN[C]=O + [CH2]N(C)C	341.6
amino	COCNC(=O)CN	COCN[C]=O + [CH2]N	344.6
carboxy	COCNC(=O)CC(=O)O	COCN[C]=O + [CH2]C(=O)O	350.4
carbamoyl	COCNC(=O)CC(N)=O	COCN[C]=O + [CH2]C(N)=O	361.3
trifluoromethyl	COCNC(=O)CC(F)(F)F	COCN[C]=O + [CH2]C(F)(F)F	368.3
fluoro	COCNC(=O)CF	COCN[C]=O + [CH2]F	371.9
hydroxymethyl	COCNC(=O)CCO	COCN[C]=O + [CH2]CO	379.6

## Proton affinity

substituent	molecule	product	proton affinity (kJ/mol)
cyano	CC(=O)OC(N)C(=O)OCC#N	CC(=O)OC([NH3+])C(=O)OCC#N	872.4
nitro	CC(=O)OC(N)C(=O)OC[N+](=O)[O-]	CC(=O)OC([NH3+])C(=O)OC[N+](=O)[O-]	877.1
trifluoromethyl	CC(=O)OC(N)C(=O)OCC(F)(F)F	CC(=O)OC([NH3+])C(=O)OCC(F)(F)F	883.1
chloro	CC(=O)OC(N)C(=O)OCCl	CC(=O)OC([NH3+])C(=O)OCCl	887.3
bromo	CC(=O)OC(N)C(=O)OCBr	CC(=O)OC([NH3+])C(=O)OCBr	888.9
formyl	CC(=O)OC(N)C(=O)OCC=O	CC(=O)OC([NH3+])C(=O)OCC=O	903.8
amino	CC(=O)OC(N)C(=O)OCN	CC(=O)OC([NH3+])C(=O)OCN	908.7
benzyl	CC(=O)OC(N)C(=O)OCCc1ccccc1	CC(=O)OC([NH3+])C(=O)OCCc1ccccc1	912.9